# Vibrations (calculated, isolated molecules, harmonic)

## COc1ccc(CC(=O)/C=C(/O)C(C)=O)cc1, C13H14O4

Harmonic vibrations (cm^-1): 8, 24, 44, 59, 71, 98, 131, 159, 183, 216, 231, 260, 281, 306, 359, 362, 388, 418, 423, 424, 473, 522, 531, 578, 645, 653, 658, 669, 691, 718, 734, 789, 823, 842, 842, 870, 936, 948, 967, 980, 1006, 1031, 1055, 1073, 1082, 1132, 1183, 1187, 1197, 1210, 1214, 1231, 1286, 1289, 1298, 1330, 1337, 1354, 1408, 1448, 1454, 1469, 1480, 1481, 1485, 1507, 1517, 1553, 1628, 1662, 1694, 1722, 1742, 3023, 3057, 3064, 3091, 3129, 3138, 3160, 3162, 3170, 3176, 3181, 3207, 3221, 3617
Zero-point energy: 6.723 eV
Entropy at 298.15 K (vibrations below 60 cm^-1 counted as 60): 544.3 J/(mol K)
Rotational constants (GHz): 0.678, 0.291, 0.250

## COc1ccc(CC(=O)/C=C(/O)C(F)(F)F)cc1, C12H11F3O3

Harmonic vibrations (cm^-1): 10, 20, 29, 46, 83, 101, 130, 147, 166, 230, 242, 257, 268, 306, 329, 378, 384, 423, 430, 437, 449, 509, 516, 535, 572, 586, 630, 650, 686, 702, 734, 780, 799, 829, 839, 856, 878, 939, 952, 957, 976, 1032, 1082, 1098, 1131, 1147, 1183, 1196, 1202, 1213, 1218, 1227, 1250, 1283, 1292, 1307, 1334, 1343, 1357, 1444, 1455, 1475, 1480, 1507, 1518, 1555, 1629, 1663, 1703, 1760, 3023, 3050, 3092, 3118, 3160, 3171, 3174, 3188, 3206, 3220, 3819
Zero-point energy: 5.833 eV
Entropy at 298.15 K (vibrations below 60 cm^-1 counted as 60): 550.5 J/(mol K)
Rotational constants (GHz): 0.882, 0.171, 0.165

## COc1ccc(CC(=O)/C=C(/O)CN)cc1, C12H15NO3

Harmonic vibrations (cm^-1): 14, 21, 26, 55, 85, 120, 149, 161, 173, 226, 230, 257, 305, 332, 357, 390, 407, 423, 431, 508, 520, 536, 584, 646, 664, 710, 737, 793, 804, 820, 830, 842, 871, 882, 894, 911, 944, 949, 970, 982, 1032, 1081, 1084, 1101, 1132, 1172, 1183, 1196, 1208, 1215, 1228, 1284, 1293, 1300, 1337, 1338, 1348, 1356, 1373, 1454, 1458, 1479, 1481, 1490, 1506, 1518, 1553, 1630, 1654, 1664, 1665, 1730, 3020, 3058, 3087, 3088, 3120, 3130, 3157, 3171, 3180, 3194, 3204, 3218, 3424, 3554, 3638
Zero-point energy: 6.964 eV
Entropy at 298.15 K (vibrations below 60 cm^-1 counted as 60): 531.6 J/(mol K)
Rotational constants (GHz): 0.964, 0.224, 0.210

## COc1ccc(CC(=O)/C=C(\O)CN)cc1, C12H15NO3

Harmonic vibrations (cm^-1): 3, 26, 32, 79, 86, 123, 135, 158, 185, 233, 259, 279, 308, 325, 337, 386, 423, 457, 470, 515, 528, 532, 570, 620, 649, 687, 734, 783, 797, 828, 838, 849, 864, 909, 926, 946, 950, 961, 969, 976, 1032, 1082, 1122, 1142, 1154, 1183, 1188, 1193, 1198, 1213, 1229, 1264, 1292, 1316, 1334, 1347, 1352, 1387, 1416, 1454, 1468, 1471, 1473, 1480, 1507, 1518, 1556, 1628, 1651, 1664, 1672, 1690, 3022, 3047, 3051, 3090, 3092, 3110, 3159, 3171, 3172, 3205, 3210, 3221, 3232, 3516, 3603
Zero-point energy: 6.963 eV
Entropy at 298.15 K (vibrations below 60 cm^-1 counted as 60): 526.7 J/(mol K)
Rotational constants (GHz): 0.827, 0.261, 0.228

## COc1ccc(CC(=O)/C=C(\O)S(C)(=O)=O)cc1, C12H14O5S

Harmonic vibrations (cm^-1): 14, 21, 26, 49, 82, 109, 122, 123, 167, 197, 217, 242, 255, 271, 278, 326, 335, 342, 391, 419, 424, 439, 485, 514, 529, 538, 595, 637, 646, 691, 727, 770, 792, 823, 825, 840, 850, 877, 893, 916, 950, 965, 979, 981, 982, 1031, 1081, 1115, 1124, 1142, 1183, 1193, 1198, 1213, 1222, 1253, 1288, 1308, 1338, 1351, 1355, 1389, 1409, 1432, 1456, 1457, 1466, 1476, 1480, 1507, 1518, 1554, 1629, 1638, 1664, 1698, 3024, 3059, 3063, 3093, 3124, 3161, 3169, 3174, 3176, 3183, 3207, 3214, 3223, 3236
Zero-point energy: 6.753 eV
Entropy at 298.15 K (vibrations below 60 cm^-1 counted as 60): 568.0 J/(mol K)
Rotational constants (GHz): 0.621, 0.183, 0.158

## COc1ccc(CC(=O)/C=C/O)cc1, C11H12O3

Harmonic vibrations (cm^-1): 22, 27, 47, 83, 112, 145, 191, 220, 226, 261, 328, 346, 377, 422, 437, 462, 518, 525, 538, 602, 646, 688, 732, 785, 823, 829, 843, 867, 927, 947, 950, 983, 1010, 1032, 1083, 1101, 1130, 1152, 1183, 1196, 1206, 1214, 1226, 1285, 1304, 1319, 1331, 1338, 1357, 1412, 1454, 1473, 1480, 1506, 1518, 1554, 1629, 1664, 1671, 1749, 3021, 3049, 3088, 3115, 3159, 3169, 3171, 3177, 3206, 3220, 3221, 3812
Zero-point energy: 5.697 eV
Entropy at 298.15 K (vibrations below 60 cm^-1 counted as 60): 486.8 J/(mol K)
Rotational constants (GHz): 1.243, 0.319, 0.288